Electron affinities of radicals, calculated (isolated molecules, 298.15 K, from a machine-learned potential, ±0.03 eV)

radical,anion,electron affinity (eV)
CC(C)CC(C[O])c1ccc(N)cc1,CC(C)CC(C[O-])c1ccc(N)cc1,2.112
CC(C)CC(CO)c1ccc([NH])cc1,CC(C)CC(CO)c1ccc([NH-])cc1,1.894
[C]#CCC#CCCC,[C-]#CCC#CCCC,3.021
[CH2]S(=O)(=O)OC1CC(C(C)(C)C)CO1,[CH2-]S(=O)(=O)OC1CC(C(C)(C)C)CO1,2.388